Geometry and vibrations of ONc1ncncn1, C3H4N4O, computed (isolated molecules, Å, at the energy minimum):

Harmonic vibrations (cm^-1): 136, 217, 258, 354, 378, 470, 492, 563, 691, 707, 826, 911, 990, 1001, 1048, 1100, 1166, 1207, 1299, 1365, 1416, 1426, 1507, 1586, 1602, 1640, 3193, 3196, 3616, 3638
Zero-point energy: 227 kJ/mol
Entropy at 298.15 K (vibrations below 60 cm^-1 counted as 60): 334.0 J/(mol K)
Rotational constants (GHz): 5.590, 1.715, 1.317

12
C3H4N4O
N 0.6676 0.1890 0.7270
C -0.4481 0.3333 0.0026
H -1.8046 1.7678 -0.4300
C -0.0854 -1.5359 -1.1499
N -1.2387 1.3853 0.3092
H 2.2733 -1.0668 0.9919
N -0.8733 -0.4922 -0.9672
H -0.3792 -2.2362 -1.9204
C 1.3618 -0.9071 0.4312
N 1.0448 -1.8142 -0.4841
O -0.6714 2.3961 1.0912
H 0.1533 1.9809 1.3985